# Enthalpies of isomers (computed, gas phase, 298.15 K)

## C5H10O3 (±0.8 kJ/mol)

isomer,relative enthalpy (kJ/mol)
CC(=O)[C@H](O)[C@@H](C)O,4.9
CC(=O)[C@H](O)[C@H](C)O,0.0

## C5H9NO4S (±2 kJ/mol)

isomer,relative enthalpy (kJ/mol)
CSCOC(=O)OCC(N)=O,30.7
CC(=O)OCOC(=O)NCS,8.3
CC(=O)OCNC(=O)OCS,0.0

## C9H14O2 (±2 kJ/mol)

isomer,relative enthalpy (kJ/mol)
C#C[C@](O)(CC1CCC1)OC,236.9
C#CCC[C@](O)(OC)C1CC1,216.4
C#CC[C@](O)(CCC=C)OC,200.9
C=C(C)[C@](O)(CC#CC)OC,170.9
C#CCC(O)(O)CC1CCC1,165.8
CC#CCC(O)(O)C1CCC1,146.0
CC(=O)CCC(=O)C1CCC1,14.9
CC(C)[C@H](O)Cc1ccco1,0.0

## C8H13NO4 (±1 kJ/mol)

isomer,relative enthalpy (kJ/mol)
CC(C)/C=N\OC(=O)CCC(=O)O,2.5
CC(C)/C=N/OC(=O)CCC(=O)O,0.0

## C11H19N7O4 (±1.3 kJ/mol)

isomer,relative enthalpy (kJ/mol)
NC(=O)[C@H]1CCCN[C@]1(CO)CCCn1nnc([N+](=O)[O-])n1,3.0
NC(=O)[C@H]1CCCN[C@@]1(CO)CCCn1nnc([N+](=O)[O-])n1,0.0

## C6H6O (±0.7 kJ/mol)

isomer,relative enthalpy (kJ/mol)
C#C/C=C/CC=O,4.1
C#C/C=C\CC=O,0.0